Computed electron affinities of radicals (gas phase, 298.15 K, ±2 kJ/mol)

radical: anion, electron affinity (kJ/mol)
- CCC1[CH]C(=O)N(N(C)C)CC1: CCC1[CH-]C(=O)N(N(C)C)CC1, 150
- [CH2]C(=O)N(C)CC(C)=O: [CH2-]C(=O)N(C)CC(C)=O, 185
- CC(=O)[CH]N(C)C(C)=O: CC(=O)[CH-]N(C)C(C)=O, 191
- [CH2]C(=O)CN(C)C(C)=O: [CH2-]C(=O)CN(C)C(C)=O, 222
- [CH2]C(=O)Nc1ccc(C(N)=O)nc1: [CH2-]C(=O)Nc1ccc(C(N)=O)nc1, 228
- CC(=O)Nc1ccc(C([NH])=O)nc1: CC(=O)Nc1ccc(C([NH-])=O)nc1, 284
- CC(=O)[N]c1ccc(C(N)=O)nc1: CC(=O)[N-]c1ccc(C(N)=O)nc1, 311